Calculated bond dissociation enthalpy by substituent (isolated molecules, 298.15 K, ±2 kJ/mol):

substituent,molecule,product,bond dissociation enthalpy (kJ/mol)
methoxy,COC(CC=O)CCO,COC(C[C]=O)CCO + [H],370
dihydroxyboryl,O=CCC(CCO)B(O)O,O=[C]CC(CCO)B(O)O + [H],370
H,O=CCCCCO,O=[C]CCCCO + [H],370
cyclobutyl,O=CCC(CCO)C1CCC1,O=[C]CC(CCO)C1CCC1 + [H],372
aminomethyl,NCC(CC=O)CCO,NCC(C[C]=O)CCO + [H],374
methyl,CC(CC=O)CCO,CC(C[C]=O)CCO + [H],377
dimethylphosphino,CP(C)C(CC=O)CCO,CP(C)C(C[C]=O)CCO + [H],378
trifluoromethoxy,O=CCC(CCO)OC(F)(F)F,O=[C]CC(CCO)OC(F)(F)F + [H],380